Enthalpies of isomers of C13H14O3, calculated (isolated molecules, 298.15 K, from a machine-learned potential, ±0.3 kcal/mol)

isomer,relative enthalpy (kcal/mol)
O=C(O)CC(=O)/C=C\CCc1ccccc1,0.9
O=C(O)CC(=O)/C=C/CCc1ccccc1,0.0